Electron affinities of radicals, computed (gas phase, 298.15 K, ±0.6 kcal/mol):

radical                   anion                      electron affinity (kcal/mol)
COC(=O)c1cccc(CCC[NH])c1  COC(=O)c1cccc(CCC[NH-])c1  25.9